Proton affinities of Cn1ccc(B(O)O)n1, computed (isolated molecules, 298.15 K, ±0.02 eV)

ion formed,atom,proton affinity (eV)
Cn1ccc(B(O)O)[nH+]1,N,9.634